Proton affinities (computed, isolated molecules, 298.15 K, from a machine-learned potential, ±3 kJ/mol)

CS(=O)(=O)OCCOc1ccccc1:

ion formed	atom	proton affinity (kJ/mol)
CS(=O)(=O)OCC[OH+]c1ccccc1	O	857.3
CS(=O)(=[OH+])OCCOc1ccccc1	O	852.6
CS(=O)(=O)[OH+]CCOc1ccccc1	O	771.0

COC(=O)c1cccc(NC(=O)COC(C)=O)c1:

ion formed	atom	proton affinity (kJ/mol)
COC(=O)c1cccc(NC(=[OH+])COC(C)=O)c1	O	898.2
COC(=[OH+])c1cccc(NC(=O)COC(C)=O)c1	O	865.4
C[OH+]C(=O)c1cccc(NC(=O)COC(C)=O)c1	O	782.1